Calculated heats of reaction (gas phase, 298.15 K, from a machine-learned potential, ±0.04 eV)

reaction: reaction enthalpy (eV); ΔG (eV)
c1ccc(Cc2ccccn2)cc1 (2-benzylpyridine) + O[N+](=O)[O-] (nitric acid) ⇌ O=[N+]([O-])c1ccc(Cc2ccccc2)nc1 + O (water): -1.253; -1.183